## Dissociation curves of COC=O (methyl formate) and CP (methylphosphine), O···P, computed (isolated molecules, molecules kept rigid in the shapes that they have in contact, zero with the same shapes far apart, ±0.4 kJ/mol)

| distance (Å) | energy (kJ/mol) |
| --- | --- |
| 2.89 | -3.9 |
| 3.09 | -8.3 |
| 3.29 | -9.3 |
| 3.49 | -8.8 |
| 3.69 | -7.6 |
| 3.99 | -5.6 |
| 4.29 | -4.0 |
| 4.79 | -2.2 |
| 5.29 | -1.2 |
| 6.29 | -0.4 |
| 7.29 | -0.1 |
| 9.29 | 0.0 |